Conformers of FC(F)(F)O[C@@H]1CCN[C@@H]2C[C@H](Cl)OC[C@@H]21, computed (isolated molecules, atoms numbered as in the SMILES, hydrogens last, machine-learned potential, ±0.4 kJ/mol)

conformer	shape	ΔE (kJ/mol)
1	F1-C2-O5-C6 -177°; C2-O5-C6-C7 -133°; O5 on C6 equatorial; C11 on C10 equatorial; C15 on C16 axial; N9 on C10 axial; Cl13 on C12 axial; C6 on C16 equatorial	0.0
2	F1-C2-O5-C6 177°; C2-O5-C6-C7 -104°; O5 on C6 equatorial; C11 on C10 equatorial; C15 on C16 axial; N9 on C10 axial; Cl13 on C12 axial; C6 on C16 equatorial	0.0
3	F1-C2-O5-C6 175°; C2-O5-C6-C7 15°; O5 on C6 equatorial; C11 on C10 equatorial; C15 on C16 axial; N9 on C10 axial; Cl13 on C12 axial; C6 on C16 equatorial	16.7
4	F1-C2-O5-C6 57°; C2-O5-C6-C7 -105°	19.9
5	F1-C2-O5-C6 81°; C2-O5-C6-C7 -70°	24.6